**Bond dissociation enthalpies (computed, gas phase, 298.15 K, from a machine-learned potential, ±0.5 kcal/mol)**

**CC(=O)CCOCC(F)(F)F**

bond: radicals formed | bond dissociation enthalpy (kcal/mol)
C-C: methyl radical ([CH3]) + O=[C]CCOCC(F)(F)F | 85.8
C-C: acetyl radical (C[C]=O) + [CH2]COCC(F)(F)F | 85.2
C-C: [CH2]C(C)=O + [CH2]OCC(F)(F)F | 83.1
C-O: [CH2]CC(C)=O + [O]CC(F)(F)F | 87.3
C-O: CC(=O)CC[O] + [CH2]C(F)(F)F | 86.3
C-C: [CH2]OCCC(C)=O + F[C](F)F | 95.3
C-F: CC(=O)CCOC[C](F)F + fluorine atom ([F]) | 127.9
C-H: [CH2]C(=O)CCOCC(F)(F)F + hydrogen atom ([H]) | 96.9
C-H: CC(=O)[CH]COCC(F)(F)F + hydrogen atom ([H]) | 94.4
C-H: CC(=O)C[CH]OCC(F)(F)F + hydrogen atom ([H]) | 96.7
C-H: CC(=O)CCO[CH]C(F)(F)F + hydrogen atom ([H]) | 96.6

**CC(=O)CCOCC(F)F**

C-C: methyl radical ([CH3]) + O=[C]CCOCC(F)F | 85.3
C-C: acetyl radical (C[C]=O) + [CH2]COCC(F)F | 84.4
C-C: [CH2]C(C)=O + [CH2]OCC(F)F | 82.1
C-O: [CH2]CC(C)=O + [O]CC(F)F | 86.6
C-O: CC(=O)CC[O] + [CH2]C(F)F | 86.2
C-C: [CH2]OCCC(C)=O + F[CH]F | 90.6
C-F: CC(=O)CCOC[CH]F + fluorine atom ([F]) | 120.6
C-H: [CH2]C(=O)CCOCC(F)F + hydrogen atom ([H]) | 96.2
C-H: CC(=O)[CH]COCC(F)F + hydrogen atom ([H]) | 93.3
C-H: CC(=O)C[CH]OCC(F)F + hydrogen atom ([H]) | 95.4
C-H: CC(=O)CCO[CH]C(F)F + hydrogen atom ([H]) | 96.1
C-H: CC(=O)CCOC[C](F)F + hydrogen atom ([H]) | 102.3